**Bond lengths and angles (calculated, gas phase, atoms numbered as in the SMILES, hydrogens last)**

NN1CC[C@@H](Br)C1

| bond | length (Å) |
| --- | --- |
| N1-N2 | 1.418 |
| N2-C3 | 1.461 |
| C3-C4 | 1.529 |
| C4-C5 | 1.542 |
| C5-Br6 | 1.946 |
| C5-C7 | 1.521 |
| C7-N2 | 1.456 |
| N1-H8 | 1.021 |
| N1-H9 | 1.011 |
| C3-H10 | 1.088 |
| C3-H11 | 1.102 |
| C4-H12 | 1.087 |
| C4-H13 | 1.086 |
| C5-H14 | 1.084 |
| C7-H15 | 1.086 |
| C7-H16 | 1.100 |

| angle | value (degrees) |
| --- | --- |
| N1-N2-C3 | 114.9 |
| N1-N2-C7 | 110.3 |
| C3-N2-C7 | 103.7 |
| N2-C3-C4 | 103.1 |
| C3-C4-C5 | 103.6 |
| C4-C5-Br6 | 113.3 |
| C4-C5-C7 | 104.9 |
| Br6-C5-C7 | 111.5 |
| C5-C7-N2 | 101.6 |

C[P@@](C[C@H](N)F)c1nnnn1C(=O)CO

| bond | length (Å) |
| --- | --- |
| C1-P2 | 1.831 |
| P2-C3 | 1.857 |
| C3-C4 | 1.513 |
| C4-N5 | 1.405 |
| C4-F6 | 1.428 |
| P2-C7 | 1.833 |
| C7:N8 | 1.313 |
| N8:N9 | 1.372 |
| N9:N10 | 1.275 |
| N10:N11 | 1.360 |
| N11-C12 | 1.410 |
| C12=O13 | 1.203 |
| C12-C14 | 1.507 |
| C14-O15 | 1.398 |
| N11:C7 | 1.365 |
| C1-H16 | 1.088 |
| C1-H17 | 1.090 |
| C1-H18 | 1.087 |
| C3-H19 | 1.092 |
| C3-H20 | 1.090 |
| C4-H21 | 1.088 |
| N5-H22 | 1.011 |
| N5-H23 | 1.009 |
| C14-H24 | 1.093 |
| C14-H25 | 1.091 |
| O15-H26 | 0.964 |

| angle | value (degrees) |
| --- | --- |
| C1-P2-C3 | 97.3 |
| C1-P2-C7 | 97.2 |
| C3-P2-C7 | 98.2 |
| P2-C3-C4 | 116.1 |
| C3-C4-N5 | 113.2 |
| C3-C4-F6 | 106.6 |
| N5-C4-F6 | 112.5 |
| P2-C7-N8 | 125.7 |
| P2-C7-N11 | 127.0 |
| N8-C7-N11 | 107.2 |
| C7-N8-N9 | 106.8 |
| N8-N9-N10 | 111.0 |
| N9-N10-N11 | 106.6 |
| N10-N11-C12 | 120.2 |

Cc1ccc(CN(C)/C=C\C2CCC2)cc1

| bond | length (Å) |
| --- | --- |
| C1-C2 | 1.503 |
| C2:C3 | 1.396 |
| C3:C4 | 1.388 |
| C4:C5 | 1.395 |
| C5-C6 | 1.512 |
| C6-N7 | 1.452 |
| N7-C8 | 1.449 |
| N7-C9 | 1.398 |
| C9=C10 | 1.342 |
| C10-C11 | 1.488 |
| C11-C12 | 1.555 |
| C12-C13 | 1.543 |
| C13-C14 | 1.543 |
| C5:C15 | 1.390 |
| C15:C16 | 1.393 |
| C16:C2 | 1.392 |
| C14-C11 | 1.549 |
| C1-H17 | 1.088 |
| C1-H18 | 1.091 |
| C1-H19 | 1.089 |
| C3-H20 | 1.083 |
| C4-H21 | 1.083 |
| C6-H22 | 1.099 |
| C6-H23 | 1.088 |
| C8-H24 | 1.088 |
| C8-H25 | 1.089 |
| C8-H26 | 1.098 |
| C9-H27 | 1.086 |
| C10-H28 | 1.084 |
| C11-H29 | 1.092 |
| C12-H30 | 1.090 |
| C12-H31 | 1.089 |
| C13-H32 | 1.087 |
| C13-H33 | 1.089 |
| C14-H34 | 1.091 |
| C14-H35 | 1.088 |
| C15-H36 | 1.082 |
| C16-H37 | 1.083 |

| angle | value (degrees) |
| --- | --- |
| C1-C2-C3 | 120.8 |
| C1-C2-C16 | 121.2 |
| C3-C2-C16 | 118.0 |
| C2-C3-C4 | 120.9 |
| C3-C4-C5 | 120.8 |
| C4-C5-C6 | 119.5 |
| C4-C5-C15 | 118.5 |
| C6-C5-C15 | 122.0 |
| C5-C6-N7 | 114.1 |
| C6-N7-C8 | 112.8 |
| C6-N7-C9 | 118.0 |
| C8-N7-C9 | 115.3 |
| N7-C9-C10 | 125.9 |
| C9-C10-C11 | 126.0 |

C/N=C(\CCO)Oc1ccccc1

| bond | length (Å) |
| --- | --- |
| C1-N2 | 1.456 |
| N2=C3 | 1.261 |
| C3-C4 | 1.500 |
| C4-C5 | 1.527 |
| C5-O6 | 1.418 |
| C3-O7 | 1.370 |
| O7-C8 | 1.390 |
| C8:C9 | 1.385 |
| C9:C10 | 1.390 |
| C10:C11 | 1.391 |
| C11:C12 | 1.390 |
| C12:C13 | 1.390 |
| C13:C8 | 1.385 |
| C1-H14 | 1.091 |
| C1-H15 | 1.091 |
| C1-H16 | 1.086 |
| C4-H17 | 1.090 |
| C4-H18 | 1.087 |
| C5-H19 | 1.092 |
| C5-H20 | 1.087 |
| O6-H21 | 0.961 |
| C9-H22 | 1.080 |
| C10-H23 | 1.081 |
| C11-H24 | 1.080 |
| C12-H25 | 1.081 |
| C13-H26 | 1.081 |

| angle | value (degrees) |
| --- | --- |
| C1-N2-C3 | 119.0 |
| N2-C3-C4 | 130.1 |
| N2-C3-O7 | 120.5 |
| C4-C3-O7 | 109.3 |
| C3-C4-C5 | 110.2 |
| C4-C5-O6 | 112.2 |
| C3-O7-C8 | 117.1 |
| O7-C8-C9 | 119.6 |
| O7-C8-C13 | 118.8 |
| C9-C8-C13 | 121.4 |
| C8-C9-C10 | 119.0 |
| C9-C10-C11 | 120.3 |
| C10-C11-C12 | 119.9 |
| C11-C12-C13 | 120.2 |

CCOc1cccc(/N=C/[C@@]2(CNc3cccc(N)c3)CO2)c1

| bond | length (Å) |
| --- | --- |
| C1-C2 | 1.508 |
| C2-O3 | 1.421 |
| O3-C4 | 1.358 |
| C4:C5 | 1.392 |
| C5:C6 | 1.396 |
| C6:C7 | 1.383 |
| C7:C8 | 1.397 |
| C8-N9 | 1.414 |
| N9=C10 | 1.272 |
| C10-C11 | 1.481 |
| C11-C12 | 1.511 |
| C12-N13 | 1.452 |
| N13-C14 | 1.398 |
| C14:C15 | 1.399 |
| C15:C16 | 1.387 |
| C16:C17 | 1.389 |
| C17:C18 | 1.395 |
| C18-N19 | 1.400 |
| C18:C20 | 1.394 |
| C11-C21 | 1.468 |
| C21-O22 | 1.426 |
| C8:C23 | 1.388 |
| C23:C4 | 1.397 |
| O22-C11 | 1.440 |
| C20:C14 | 1.396 |
| C1-H24 | 1.089 |
| C1-H25 | 1.088 |
| C1-H26 | 1.088 |
| C2-H27 | 1.093 |
| C2-H28 | 1.093 |
| C5-H29 | 1.078 |
| C6-H30 | 1.081 |
| C7-H31 | 1.080 |
| C10-H32 | 1.094 |
| C12-H33 | 1.089 |
| C12-H34 | 1.088 |
| N13-H35 | 1.010 |
| C15-H36 | 1.082 |
| C16-H37 | 1.081 |
| C17-H38 | 1.082 |
| N19-H39 | 1.007 |
| N19-H40 | 1.007 |
| C20-H41 | 1.082 |
| C21-H42 | 1.083 |
| C21-H43 | 1.082 |
| C23-H44 | 1.081 |

| angle | value (degrees) |
| --- | --- |
| C1-C2-O3 | 107.3 |
| C2-O3-C4 | 117.4 |
| O3-C4-C5 | 124.5 |
| O3-C4-C23 | 115.3 |
| C5-C4-C23 | 120.2 |
| C4-C5-C6 | 119.1 |
| C5-C6-C7 | 121.3 |
| C6-C7-C8 | 119.2 |
| C7-C8-N9 | 118.0 |
| C7-C8-C23 | 120.3 |
| N9-C8-C23 | 121.7 |
| C8-N9-C10 | 118.1 |
| N9-C10-C11 | 121.5 |
| C10-C11-C12 | 117.8 |